# Calculated electron affinities of radicals (isolated molecules, 298.15 K, ±0.02 eV)

radical: anion | electron affinity (eV)
- C=CCCC(=O)N[O]: C=CCCC(=O)N[O-] | 1.714
- C=CC[CH]C(=O)NO: C=CC[CH-]C(=O)NO | 2.023
- [CH2]C(=O)OC(O)CCCO: [CH2-]C(=O)OC(O)CCCO | 2.230
- C=CCCC(=O)[N]O: C=CCCC(=O)[N-]O | 2.500